**Electron affinities of radicals (computed, gas phase, 298.15 K, machine-learned potential, ±2 kJ/mol)**

radical: anion; electron affinity (kJ/mol)
- [C]#Cc1cccc(S)c1: [C-]#Cc1cccc(S)c1; 322.0
- C#Cc1cccc([S])c1: C#Cc1cccc([S-])c1; 247.0